Isomers, computed (isolated molecules, 298.15 K, machine-learned potential, ±1 kJ/mol):

C13H17N5O4Si

isomer,enthalpy above the lowest of these (kJ/mol)
C[Si](C)(C)[C@H]1Cc2nncnc2N[C@@H]1Oc1ncc(C(=O)O)o1,8
C[Si](C)(C)[C@H]1Cc2nncnc2N[C@H]1Oc1ncc(C(=O)O)o1,0

C6H11F3N2O2

isomer,enthalpy above the lowest of these (kJ/mol)
CC[C@H]1CO[C@](NO)(C(F)(F)F)N1,0
CC[C@H]1CO[C@@](NO)(C(F)(F)F)N1,1

C10H7NOS

isomer,enthalpy above the lowest of these (kJ/mol)
C=C/C=C(\C#N)C(=O)c1cccs1,0
C=C/C=C(/C#N)C(=O)c1cccs1,10